# Calculated isomers (isolated molecules, 298.15 K)

## C16H16NO3P (±4 kJ/mol)

isomer: enthalpy above the lowest of these (kJ/mol)
CP(C)c1cccc(NC(=O)c2cccc(C(=O)O)c2)c1: 0.0
CP(C)c1cccc(OC(=O)c2ccnc3c2C[C@H]3O)c1: 226.0

## C13H18N2O3 (±1.2 kJ/mol)

C#C[C@H]1CCNC[C@H](CC(=O)[C@H]2C[C@@H]2[N+](=O)[O-])C1: 0.0
C#C[C@H]1CCNC[C@@H](CC(=O)[C@H]2C[C@H]2[N+](=O)[O-])C1: 14.2
C#C[C@H]1CCNC[C@H](CC(=O)[C@H]2C[C@H]2[N+](=O)[O-])C1: 20.0
C#C[C@H]1CCNC[C@H](CC(=O)[C@@H]2C[C@@H]2[N+](=O)[O-])C1: 20.8

## C5H10FNS (±0.8 kJ/mol)

C[C@H]1CNCS[C@H]1F: 0.0
C[C@H]1CNCS[C@@H]1F: 8.0

## C6H11F2OP (±1.9 kJ/mol)

CP(C)C[C@H](C=O)C(F)F: 0.0
CP(C)/C=C/[C@H](O)C(F)F: 34.3

## C6H12N2O2 (±0.8 kJ/mol)

CCNC(=O)[C@H](N)[C@H]1CO1: 0.0
CCNC(=O)[C@H](N)[C@@H]1CO1: 2.6

## C5H9BO3 (±0.8 kJ/mol)

O/C=C\[C@H]1C[C@H]1B(O)O: 0.0
O/C=C\[C@H]1C[C@@H]1B(O)O: 1.9
O/C=C/[C@H]1C[C@H]1B(O)O: 6.0
O/C=C/[C@H]1C[C@@H]1B(O)O: 7.7

## C9H13FSi (±2 kJ/mol)

C[Si](C)(C)c1ccccc1F: 0.0
C[Si](C)(C)c1cccc(F)c1: 8.0
C[Si](C)(C)c1ccc(F)cc1: 8.0
Cc1ccc(C[SiH2]CF)cc1: 119.6
F[C@H](C[SiH3])Cc1ccccc1: 123.4
FC[SiH2]CCc1ccccc1: 134.9
Cc1ccc(C[C@H](F)[SiH3])cc1: 146.6
F[C@H]([SiH3])CCc1ccccc1: 153.3

## C11H20N4O4 (±3 kJ/mol)

CO[C@H]1NC[C@]2(N)NCO[C@]12NC(=O)[C@H]1CCOC1: 0.0
NC(=O)[C@H]1CC[C@@](OCC2CCNCC2)([N+](=O)[O-])N1: 153.1
C=CN[C@]1(C(=O)OC)CO[C@H]2CN[C@](C)(NO)N[C@H]21: 178.2